## Cup cut from copper chloride, Cu19Cl19, calculated

Root-mean-square spreads of the atoms along three axes (Å): as cut 3.6 × 3.3 × 2.2, relaxed 3.1 × 2.3 × 2.0

Energy released: 24.8 eV, ±2%

* * *

## Wagon cut from germanium, Ge24H34, heated, 1.5 ps at each temperature

| temperature (K) | bonds left from before heating | pieces | outcome |
| --- | --- | --- | --- |
| 300 | 100% | 1 | bends but holds |
| 700 | 100% | 1 | bends but holds |
| 1100 | 100% | 1 | bends but holds |
| 1600 | 100% | 1 | bends but holds |
| 2200 | 94% | 1 | bends but holds |